**Reaction energies, computed (isolated molecules, 298.15 K, ±0.03 eV)**

| reaction | type | heat of reaction (eV) |
| --- | --- | --- |
| CC(C)(C)COC(=O)CN + C → CC + CC(C)COC(=O)CN | exchange of groups with methane | 0.234 |
| CC(C)(C)COC(=O)CN + O → CC(C)(C)CO + NCC(=O)O | hydrolysis of the C(=O)-O bond | 0.210 |
| CC(C)(C)COC(=O)CN + ClCl → CC(C)(CCl)COC(=O)CN + Cl | chlorination of a saturated carbon | -1.230 |
| CC(C)(C)COC(=O)CN + ClCl → CC(C)(C)C(Cl)OC(=O)CN + Cl | chlorination of a saturated carbon | -1.321 |